## Calculated reaction enthalpies from bond strengths (gas phase, 298.15 K, bond dissociation enthalpies in kJ/mol, machine-learned potential, ±2 kJ/mol)

CSc1cc(C)ccn1 + [H][H] (hydrogen) -> Cc1ccnc(S)c1 + C (methane); broken S-C in CSc1cc(C)ccn1 309, H-H in [H][H] (hydrogen) 435; formed S-H in Cc1ccnc(S)c1 361, C-H in C (methane) 438; ΔH 744 - 799 = -55 kJ/mol

CSc1cc(S(C)(=O)=O)ccn1 + F (hydrogen fluoride) -> CS(=O)(=O)c1ccnc(F)c1 + CS (methanethiol); broken C-S in CSc1cc(S(C)(=O)=O)ccn1 356, F-H in F (hydrogen fluoride) 570; formed C-F in CS(=O)(=O)c1ccnc(F)c1 526, S-H in CS (methanethiol) 360; ΔH 926 - 886 = 40 kJ/mol

CSc1ccnc(C(C)(C)C)c1 + ClCl (chlorine) -> CCl (chloromethane) + CSc1ccnc(C(C)(C)Cl)c1; broken C-C in CSc1ccnc(C(C)(C)C)c1 319, Cl-Cl in ClCl (chlorine) 242; formed C-Cl in CCl (chloromethane) 350, C-Cl in CSc1ccnc(C(C)(C)Cl)c1 307; ΔH 561 - 657 = -96 kJ/mol